Tautomeric equilibria (computed, isolated molecules, 298.15 K, from a machine-learned potential, ±0.014 eV)

tautomer A: tautomer B | ΔH (A to B) (eV) | ΔG (A to B) (eV) | B at equilibrium (%)
CP(C)CC(=O)OO: CP(C)C=C(O)OO | 1.080 | 1.041 | <1
CS(=O)CC(=O)OO: CS(=O)C=C(O)OO | 0.778 | 0.742 | <1
CSCC(=O)OO: CSC=C(O)OO | 1.141 | 1.096 | <1
N#CCC(=O)OO: N#CC=C(O)OO | 0.798 | 0.785 | <1
N#CCCC(=O)OO: N#CCC=C(O)OO | 1.113 | 1.100 | <1
NCC(=O)OO: N=CC(O)OO | 0.808 | 0.833 | <1
NCC(=O)OO: NC=C(O)OO | 1.019 | 1.017 | <1